**Isomers of C6H4N4O3, calculated (isolated molecules, 298.15 K, ±0.02 eV)**

isomer: ΔH relative to the lowest isomer listed (eV)
- O=C(Oc1cc[nH]n1)c1cnon1: 1.648
- N#Cc1cnnc(C(=O)OCO)n1: 0.511
- O=C(Oc1ccn[nH]1)c1cnno1: 1.263
- N#CONc1cc(C(=O)O)cnn1: 1.874
- [N-]=[N+]=NC(=O)c1ccc(C(N)=O)o1: 0.000